**Computed proton affinities (gas phase, 298.15 K, ±2 kJ/mol)**

CCCNC(=O)C(N)C1CC1

ion formed               atom  proton affinity (kJ/mol)
CCCNC(=O)C([NH3+])C1CC1  N     950
CCCNC(=[OH+])C(N)C1CC1   O     946

CC(C)CC(=O)OP(=O)(O)O

ion formed                 atom  proton affinity (kJ/mol)
CC(C)CC(=O)OP(O)(O)=[OH+]  O     852
CC(C)CC(=[OH+])OP(=O)(O)O  O     836

O=C(CC(O)CCl)CC(F)(F)F

ion formed                   atom  proton affinity (kJ/mol)
OC(CCl)CC(=[OH+])CC(F)(F)F   O     827
O=C(CC([OH2+])CCl)CC(F)(F)F  O     826

COCC1C=CC(P(C)C)C=C1

ion formed                atom  proton affinity (kJ/mol)
COCC1C=CC([PH+](C)C)C=C1  P     992

C=CC1CC(C(C)(C)C)C(=O)O1

ion formed                    atom  proton affinity (kJ/mol)
C=CC1CC(C(C)(C)C)C(=[OH+])O1  O     865
C=CC1CC(C(C)(C)C)C(=O)[OH+]1  O     795